Distorted molecules: calculated positions (Å) and forces (eV/Å, ±0.009); atoms in the order of the SMILES, hydrogens last

## CC(C)(C)CC(=O)C[C@@H](O)C(N)=O

Energy above the relaxed shape: 2.429 eV

atom x y z Fx Fy Fz
C1 2.503 -0.107 -1.335 1.340 -0.037 0.877
C2 1.079 -0.254 -1.710 -1.008 1.080 0.046
C3 0.462 1.116 -2.098 0.088 1.003 4.530
C4 0.966 -1.089 -2.933 -0.265 -3.194 -1.630
C5 0.288 -0.934 -0.567 -0.733 1.087 -4.781
C6 0.189 -0.290 0.658 1.007 1.509 7.014
O7 0.728 0.777 1.060 -1.278 -1.910 -1.651
C8 -0.532 -1.146 1.850 -1.609 0.658 -3.738
C9 -1.332 -0.195 2.677 -1.213 1.162 2.685
O10 -0.560 0.676 3.548 1.763 0.038 -2.056
C11 -2.328 0.663 1.846 4.916 -2.363 4.762
N12 -2.647 1.790 2.285 1.409 7.164 6.328
O13 -2.748 0.175 0.916 -3.907 -4.169 -8.522
H14 2.921 -1.084 -1.053 0.142 0.148 -0.432
H15 2.693 0.527 -0.470 -0.441 0.109 0.045
H16 3.055 0.355 -2.140 0.365 -0.206 -0.388
H17 0.916 1.633 -2.890 0.771 0.285 -1.218
H18 0.510 1.847 -1.154 0.169 -1.468 -1.929
H19 -0.583 1.030 -2.238 -1.091 -0.259 -0.588
H20 1.417 -2.140 -2.871 -0.529 1.180 0.543
H21 -0.076 -1.285 -3.298 0.657 0.448 0.549
H22 1.507 -0.718 -3.792 0.127 0.711 -0.101
H23 0.563 -1.936 -0.501 0.881 -1.782 0.660
H24 -0.726 -1.052 -0.967 -0.344 0.164 0.267
H25 -1.212 -1.900 1.322 0.680 1.073 0.849
H26 0.123 -1.711 2.442 1.359 -0.473 0.723
H27 -1.985 -0.746 3.417 0.589 0.286 -0.869
H28 0.171 1.007 2.912 -1.486 -0.593 1.433
H29 -3.262 2.433 1.851 -0.459 0.013 -0.650
H30 -2.051 2.216 3.138 -1.903 -1.666 -2.757

## CC(=O)c1ccn[nH]1

Energy above the relaxed shape: 0.156 eV

atom x y z Fx Fy Fz
C1 -0.227 1.711 -1.376 0.138 0.120 1.605
C2 -0.972 0.757 -0.466 0.534 0.132 -0.774
O3 -2.173 0.791 -0.343 -0.672 0.037 0.226
C4 -0.185 -0.256 0.230 -1.097 -0.709 0.583
C5 1.141 -0.569 0.271 -0.075 -0.326 0.641
C6 1.218 -1.635 1.175 2.032 -0.942 0.267
N7 0.052 -2.001 1.641 -1.388 0.029 0.073
N8 -0.817 -1.167 1.048 1.811 0.666 -0.577
H9 0.267 1.179 -2.158 0.576 -0.345 -0.373
H10 0.488 2.281 -0.742 -0.243 -0.351 -0.661
H11 -0.943 2.371 -1.800 -0.509 0.616 -0.318
H12 1.936 -0.085 -0.203 0.850 0.552 -0.618
H13 2.101 -2.208 1.516 -0.654 0.640 -0.392
H14 -1.777 -1.190 1.230 -1.303 -0.119 0.318

## C[S@@](=O)C[C@](N)(C#N)CC(=O)O

Energy above the relaxed shape: 3.278 eV

atom x y z Fx Fy Fz
C1 -2.049 -0.640 2.468 1.437 3.011 1.248
S2 -1.133 0.895 1.571 -1.535 -2.538 1.552
O3 0.054 1.171 2.429 0.245 -0.005 -0.542
C4 -0.659 -0.235 0.190 -0.342 8.432 -0.602
C5 0.397 0.721 -0.613 -1.556 -3.465 -2.557
N6 1.748 0.727 0.004 -6.079 -1.779 5.499
C7 -0.249 1.980 -1.064 0.371 2.339 1.542
N8 -0.568 3.110 -1.166 0.312 -2.083 -0.264
C9 0.549 -0.069 -1.925 2.030 0.548 -2.784
C10 0.962 -1.538 -1.821 3.097 -1.196 0.737
O11 0.574 -2.372 -2.595 0.380 0.731 1.349
O12 2.149 -1.800 -0.837 -4.084 2.425 -1.923
H13 -1.197 -1.270 2.709 -0.284 -0.425 -0.422
H14 -2.841 -0.950 1.847 -0.585 -0.805 -0.749
H15 -2.441 -0.240 3.430 0.198 -0.140 -0.774
H16 -0.256 -1.046 0.511 2.769 -5.177 1.988
H17 -1.590 -0.354 -0.285 -0.858 -0.226 -1.182
H18 1.348 1.033 1.045 2.324 -0.748 -2.372
H19 2.205 1.448 -0.364 2.637 3.754 -1.724
H20 -0.326 -0.096 -2.653 0.954 0.462 1.197
H21 1.499 0.462 -2.508 -2.366 -1.368 1.121
H22 2.087 -0.865 -0.392 0.934 -1.747 -0.339

## O=C(Cc1ccncc1)C[C@@H](O)CF

Energy above the relaxed shape: 1.712 eV

atom x y z Fx Fy Fz
O1 1.959 1.105 1.046 -0.675 -2.784 -0.328
C2 1.403 -0.019 0.920 -0.093 4.000 -0.531
C3 1.671 -0.895 -0.278 1.249 -2.944 3.556
C4 0.660 -0.839 -1.299 -2.972 0.112 -2.505
C5 0.512 0.351 -2.034 0.895 1.706 0.082
C6 -0.484 0.494 -3.003 0.144 -3.131 1.187
N7 -1.292 -0.607 -3.213 -1.081 5.644 -3.305
C8 -1.297 -1.636 -2.487 0.104 -2.243 0.217
C9 -0.329 -1.856 -1.592 3.641 1.321 3.257
C10 0.271 -0.383 1.817 -0.506 -0.246 1.290
C11 -0.549 0.746 2.409 3.641 4.186 -1.438
O12 0.377 1.717 3.196 -4.316 -2.292 0.915
C13 -1.242 1.599 1.332 1.384 0.567 -0.238
F14 -2.116 0.819 0.657 -0.864 -1.402 -1.045
H15 2.696 -0.699 -0.530 0.337 0.140 -0.781
H16 1.653 -1.945 0.221 0.190 1.266 -1.046
H17 1.206 1.235 -1.837 -0.900 -1.343 -0.187
H18 -0.571 1.401 -3.581 -0.338 -0.261 -0.236
H19 -1.975 -2.444 -2.688 -0.560 -0.036 -0.227
H20 -0.305 -2.730 -0.993 0.018 -0.865 0.356
H21 -0.410 -1.068 1.354 -0.279 -0.499 -0.567
H22 0.678 -0.910 2.670 0.332 -0.358 0.250
H23 -1.258 0.515 3.101 -1.704 -1.368 1.866
H24 1.059 1.869 2.616 2.628 0.559 -2.165
H25 -1.868 2.366 1.735 0.192 0.731 0.741
H26 -0.529 2.046 0.583 -0.468 -0.460 0.880

## NC/C=C\[C@@H]1C[C@H]1CCl

Energy above the relaxed shape: 1.341 eV

atom x y z Fx Fy Fz
N1 -0.151 0.203 3.031 -0.681 -2.556 1.308
C2 -1.354 0.269 2.126 4.721 -1.404 -1.808
C3 -1.483 -0.902 1.209 0.067 -1.913 -3.361
C4 -1.064 -0.994 -0.153 -0.064 2.734 5.080
C5 -0.260 0.119 -0.731 -2.503 -1.014 -0.151
C6 -0.283 0.145 -2.254 -1.234 0.709 -1.225
C7 0.885 -0.281 -1.512 4.072 2.621 0.267
C8 2.110 0.681 -1.445 -1.679 2.331 -0.465
Cl9 3.038 0.599 0.098 -0.472 -0.135 -0.278
H10 -0.238 -0.725 3.654 0.455 2.657 -1.960
H11 0.690 0.099 2.447 -0.529 -0.190 0.391
H12 -2.151 0.436 2.679 -3.788 0.364 2.699
H13 -1.202 1.152 1.575 0.118 1.121 -0.858
H14 -1.935 -1.844 1.592 0.202 0.857 -0.046
H15 -1.146 -1.880 -0.703 -0.231 -1.213 -0.600
H16 -0.309 1.065 -0.226 0.368 0.138 0.095
H17 -0.894 -0.587 -2.772 0.139 -0.069 0.290
H18 -0.322 1.109 -2.771 0.374 -0.287 0.366
H19 1.296 -1.228 -1.489 -0.097 -2.226 -0.030
H20 1.728 1.800 -1.568 0.812 -2.273 0.417
H21 2.844 0.525 -2.225 -0.050 -0.252 -0.130

## N#CCc1cc(CCl)n[nH]1

Energy above the relaxed shape: 1.797 eV

atom x y z Fx Fy Fz
N1 -2.443 2.880 -1.521 -0.021 -0.026 -0.002
C2 -2.318 1.764 -1.248 0.095 0.014 0.030
C3 -2.073 0.372 -0.875 0.033 -0.357 0.084
C4 -0.688 0.189 -0.333 -2.416 5.997 -2.085
C5 0.037 -0.736 0.112 -4.718 -15.330 1.331
C6 1.237 -0.478 0.510 4.641 2.632 1.182
C7 2.372 -1.248 1.072 -0.261 -0.222 -0.042
Cl8 1.951 -1.967 2.660 0.009 0.012 -0.016
N9 1.370 0.829 0.305 0.597 1.611 -0.080
N10 0.191 1.209 -0.211 0.568 2.035 -0.167
H11 -2.815 0.076 -0.133 0.013 -0.003 -0.013
H12 -2.225 -0.254 -1.754 0.000 0.003 0.021
H13 -0.434 -1.935 0.194 1.385 3.513 -0.254
H14 3.222 -0.593 1.225 -0.058 0.045 -0.026
H15 2.654 -2.080 0.434 -0.004 0.005 0.005
H16 0.040 2.174 -0.451 0.138 0.070 0.034

## C#CC/C=N/OC(=O)CCl

Energy above the relaxed shape: 0.302 eV

atom x y z Fx Fy Fz
C1 1.222 -1.499 3.534 -0.245 -0.221 -2.627
C2 1.120 -1.576 2.311 -0.164 0.006 2.029
C3 0.997 -1.650 0.839 3.632 3.090 1.605
C4 1.059 -0.232 0.267 -1.074 -1.151 -0.231
N5 0.092 0.139 -0.491 0.724 -0.745 0.821
O6 0.337 1.442 -0.891 -0.101 1.187 -0.651
C7 -0.676 1.979 -1.659 -0.501 -0.687 0.323
O8 -0.583 3.081 -2.086 0.330 0.183 0.016
C9 -1.873 1.056 -1.848 -0.162 -0.478 -0.064
Cl10 -3.113 1.812 -2.833 -0.193 0.281 -0.179
H11 1.284 -1.485 4.588 0.056 0.066 0.225
H12 0.169 -2.100 0.522 -3.413 -1.864 -1.099
H13 1.865 -2.189 0.497 0.288 -0.290 -0.348
H14 1.876 0.423 0.506 0.293 0.234 0.095
H15 -2.344 0.767 -0.903 0.397 0.167 -0.159
H16 -1.587 0.137 -2.366 0.132 0.220 0.243

## C=CCCBS

Energy above the relaxed shape: 0.671 eV

atom x y z Fx Fy Fz
C1 -1.957 -0.369 1.795 2.843 3.833 3.366
C2 -1.512 -0.430 0.591 0.951 0.076 -4.016
C3 -0.368 0.354 -0.071 1.235 -2.711 3.092
C4 0.799 -0.598 -0.538 -1.930 0.305 0.156
B5 2.006 0.094 -1.196 1.239 -1.847 -0.179
S6 2.312 1.785 -1.516 -0.386 0.638 0.129
H7 -2.724 -0.923 2.183 -1.744 -1.235 0.827
H8 -1.400 0.423 2.498 -1.456 -1.941 -1.237
H9 -2.028 -1.080 -0.115 0.096 -0.185 0.040
H10 0.052 1.051 0.652 0.027 0.029 0.319
H11 -0.679 0.939 -0.842 -1.228 1.372 -2.451
H12 0.399 -1.373 -1.231 0.198 0.541 0.098
H13 1.137 -1.228 0.291 0.117 0.253 0.149
H14 2.894 -0.720 -1.488 -0.381 0.983 -0.057
H15 1.163 2.285 -0.989 0.417 -0.113 -0.236